Conformers (computed, gas phase, atoms numbered as in the SMILES, hydrogens last, machine-learned potential, ±0.1 kcal/mol)

CC(=O)CC(=O)N(C)CC#N

{"conformer": "1", "shape": "C1-C2-C4-C5 -76°; C2-C4-C5-O6 95°; C4-C5-N7-C8 -8°; C5-N7-C9-C10 105°", "energy_above_the_lowest_kcal_per_mol": 0.00}
{"conformer": "2", "shape": "C1-C2-C4-C5 -80°; C2-C4-C5-O6 97°; C4-C5-N7-C8 -172°; C5-N7-C9-C10 -85°", "energy_above_the_lowest_kcal_per_mol": 0.13}
{"conformer": "3", "shape": "C1-C2-C4-C5 70°; C2-C4-C5-O6 -98°; C4-C5-N7-C8 -13°; C5-N7-C9-C10 95°", "energy_above_the_lowest_kcal_per_mol": 0.21}
{"conformer": "4", "shape": "C1-C2-C4-C5 56°; C2-C4-C5-O6 -101°; C4-C5-N7-C8 -13°; C5-N7-C9-C10 92°", "energy_above_the_lowest_kcal_per_mol": 0.30}
{"conformer": "5", "shape": "C1-C2-C4-C5 162°; C2-C4-C5-O6 -102°; C4-C5-N7-C8 -10°; C5-N7-C9-C10 -127°", "energy_above_the_lowest_kcal_per_mol": 0.73}

CC(=O)CC(=O)N(C)CC(C)=O

{"conformer": "1", "shape": "C1-C2-C4-C5 -62°; C2-C4-C5-O6 104°; C4-C5-N7-C8 176°; C5-N7-C9-C10 82°; N7-C9-C10-C11 -179°", "energy_above_the_lowest_kcal_per_mol": 0.00}
{"conformer": "2", "shape": "C1-C2-C4-C5 -51°; C2-C4-C5-O6 102°; C4-C5-N7-C8 15°; C5-N7-C9-C10 -73°; N7-C9-C10-C11 166°", "energy_above_the_lowest_kcal_per_mol": 0.11}
{"conformer": "3", "shape": "C1-C2-C4-C5 -73°; C2-C4-C5-O6 99°; C4-C5-N7-C8 -15°; C5-N7-C9-C10 75°; N7-C9-C10-C11 -168°", "energy_above_the_lowest_kcal_per_mol": 1.00}
{"conformer": "4", "shape": "C1-C2-C4-C5 -75°; C2-C4-C5-O6 98°; C4-C5-N7-C8 -172°; C5-N7-C9-C10 -80°; N7-C9-C10-C11 -175°", "energy_above_the_lowest_kcal_per_mol": 1.30}

CC(=O)CC(=O)N(C)CC(C)C

{"conformer": "1", "shape": "C1-C2-C4-C5 74°; C2-C4-C5-O6 -93°; C4-C5-N7-C8 5°; C5-N7-C9-C10 -105°; N7-C9-C10-C11 58°", "energy_above_the_lowest_kcal_per_mol": 0.00}
{"conformer": "2", "shape": "C1-C2-C4-C5 74°; C2-C4-C5-O6 -95°; C4-C5-N7-C8 4°; C5-N7-C9-C10 82°; N7-C9-C10-C11 60°", "energy_above_the_lowest_kcal_per_mol": 0.16}
{"conformer": "3", "shape": "C1-C2-C4-C5 71°; C2-C4-C5-O6 -94°; C4-C5-N7-C8 -179°; C5-N7-C9-C10 112°; N7-C9-C10-C11 174°", "energy_above_the_lowest_kcal_per_mol": 0.31}
{"conformer": "4", "shape": "C1-C2-C4-C5 73°; C2-C4-C5-O6 -95°; C4-C5-N7-C8 11°; C5-N7-C9-C10 98°; N7-C9-C10-C11 -63°", "energy_above_the_lowest_kcal_per_mol": 0.99}
{"conformer": "5", "shape": "C1-C2-C4-C5 -78°; C2-C4-C5-O6 69°; C4-C5-N7-C8 179°; C5-N7-C9-C10 83°; N7-C9-C10-C11 180°", "energy_above_the_lowest_kcal_per_mol": 1.03}